## Bond dissociation enthalpies, computed (gas phase, 298.15 K, from a machine-learned potential, ±0.4 kcal/mol)

### C=CSC([SiH3])C=C

bond: radicals formed; bond dissociation enthalpy (kcal/mol)
C-H: [CH]=CC([SiH3])SC=C + hydrogen atom, [H]; 111.7
C-H: [CH]=CSC([SiH3])C=C + hydrogen atom, [H]; 110.9
C-H: C=[C]C([SiH3])SC=C + hydrogen atom, [H]; 107.2
C-H: C=[C]SC([SiH3])C=C + hydrogen atom, [H]; 103.7
Si-H: C=CSC([SiH2])C=C + hydrogen atom, [H]; 92.3
C-C: C=CS[CH][SiH3] + vinyl radical, [CH]=C; 88.9
C-S: vinyl radical, [CH]=C + C=CC([SiH3])[S]; 83.1
C-H: C=CS[C]([SiH3])C=C + hydrogen atom, [H]; 79.8
C-Si: C=C[CH]SC=C + [SiH3]; 67.5
C-S: C=C[S] + C=C[CH][SiH3]; 52.3

### C#CC(=C)C=C

C-H: [C]#CC(=C)C=C + hydrogen atom, [H]; 131.3
C-C: [C]#C + C=[C]C=C; 128.1
C-H: [CH]=C(C#C)C=C + hydrogen atom, [H]; 114.2
C-H: [CH]=CC(=C)C#C + hydrogen atom, [H]; 112.6
C-C: C#C[C]=C + vinyl radical, [CH]=C; 105.8
C-H: C#CC(=C)[C]=C + hydrogen atom, [H]; 104.3